Computed bond dissociation enthalpies (gas phase, 298.15 K, machine-learned potential, ±0.02 eV):

C=Cc1cscc1C=C:

{"bond": "C-H", "radicals_formed": "C=[C]c1cscc1C=C + [H]", "bond_dissociation_enthalpy_ev": 4.448}
{"bond": "C-H", "radicals_formed": "[CH]=Cc1cscc1C=C + [H]", "bond_dissociation_enthalpy_ev": 4.833}
{"bond": "C-C", "radicals_formed": "[CH]=C + C=Cc1[c]csc1", "bond_dissociation_enthalpy_ev": 5.056}
{"bond": "C-H", "radicals_formed": "C=Cc1[c]scc1C=C + [H]", "bond_dissociation_enthalpy_ev": 5.105}

COC1NC(=O)C1C=O:

{"bond": "C-C", "radicals_formed": "COC1[CH]C(=O)N1 + [CH]=O", "bond_dissociation_enthalpy_ev": 3.604}
{"bond": "C-O", "radicals_formed": "[CH3] + [O]C1NC(=O)C1C=O", "bond_dissociation_enthalpy_ev": 3.622}
{"bond": "C-O", "radicals_formed": "C[O] + O=CC1[CH]NC1=O", "bond_dissociation_enthalpy_ev": 3.908}
{"bond": "C-H", "radicals_formed": "COC1NC(=O)C1[C]=O + [H]", "bond_dissociation_enthalpy_ev": 3.943}
{"bond": "C-H", "radicals_formed": "COC1NC(=O)[C]1C=O + [H]", "bond_dissociation_enthalpy_ev": 4.108}
{"bond": "C-H", "radicals_formed": "[CH2]OC1NC(=O)C1C=O + [H]", "bond_dissociation_enthalpy_ev": 4.221}
{"bond": "C-H", "radicals_formed": "CO[C]1NC(=O)C1C=O + [H]", "bond_dissociation_enthalpy_ev": 4.249}
{"bond": "N-H", "radicals_formed": "COC1[N]C(=O)C1C=O + [H]", "bond_dissociation_enthalpy_ev": 4.752}